Car of single atoms of N, N26, computed

Start (Å):
N -4.60 -0.07 0.03
N -3.24 0.01 0.02
N -1.84 -0.03 -0.04
N -0.48 -0.08 -0.05
N 0.74 0.11 0.13
N 2.15 -0.04 -0.15
N 3.58 -0.00 0.17
N 4.64 0.20 -0.01
N 4.65 1.65 -0.07
N 3.45 1.84 0.12
N 2.17 2.00 -0.02
N 1.64 3.20 0.11
N 0.58 3.75 0.09
N -0.81 3.61 -0.06
N -2.03 3.42 -0.05
N -2.60 2.15 -0.02
N -3.77 1.90 0.01
N -4.54 1.27 -0.02
N -1.46 -1.38 0.14
N -4.13 -1.53 0.05
N -3.36 -2.50 0.05
N -2.08 -2.44 -0.01
N 4.02 -1.37 0.04
N 1.46 -1.47 -0.03
N 2.04 -2.46 0.03
N 3.41 -2.40 -0.06

Relaxed: 2 N6 and 7 N2 (nitrogen)
Energy released: 1410 kcal/mol, ±2%

Heated to 2200 K, 1.5 ps at each temperature: 13 N2 (nitrogen)

Star of single atoms of Ca, Ca21

Start (Å):
Ca -0.10 7.23 0.01
Ca -0.73 5.31 0.00
Ca -1.29 3.23 -0.05
Ca -1.85 1.22 -0.04
Ca -2.50 -0.59 -0.08
Ca -3.22 -2.72 0.10
Ca -3.78 -4.67 -0.08
Ca -1.90 -4.16 0.03
Ca -0.26 -2.82 0.03
Ca 1.56 -1.66 -0.09
Ca 3.22 -0.48 -0.00
Ca 4.78 0.75 -0.14
Ca 6.46 1.90 0.01
Ca 3.00 2.20 0.01
Ca 1.03 2.27 -0.01
Ca -3.02 2.23 -0.07
Ca -5.19 2.17 0.05
Ca -4.83 0.68 -0.08
Ca 1.91 -4.11 0.09
Ca 3.50 -5.25 0.05
Ca 3.23 -2.64 0.01

Relaxed: Ca21
Energy released: 2692 kcal/mol, ±2%

Heated to 2200 K, 1.5 ps at each temperature: Ca19 and 2 Ca

Star of single atoms of Zn, Zn21

Start (Å):
Zn (-0.02, 8.53, -0.01); Zn (-0.75, 6.25, 0.08); Zn (-1.52, 3.76, 0.00); Zn (-2.23, 1.63, 0.11); Zn (-3.08, -0.79, -0.02); Zn (-3.87, -3.06, -0.11); Zn (-4.55, -5.49, 0.04); Zn (-2.33, -4.82, 0.01); Zn (-0.17, -3.40, -0.02); Zn (1.69, -2.07, -0.08); Zn (3.75, -0.59, 0.03); Zn (5.70, 0.97, -0.05); Zn (7.75, 2.38, 0.13); Zn (3.81, 2.60, -0.03); Zn (1.22, 2.56, 0.00); Zn (-3.75, 2.60, 0.05); Zn (-6.14, 2.71, -0.01); Zn (-5.69, 0.91, 0.02); Zn (2.21, -4.83, -0.06); Zn (4.18, -6.35, 0.02); Zn (3.79, -3.22, 0.01)

Relaxed: Zn21
Energy released: 417 kcal/mol, ±2%

Relaxed positions (Å):
Zn (0.88, 3.23, -0.34); Zn (0.35, 1.82, -2.42); Zn (-0.32, 2.83, 1.84); Zn (-0.18, 0.37, 2.70); Zn (-1.47, 2.23, -0.43); Zn (-1.95, 0.78, -2.47); Zn (-1.91, -2.54, 0.25); Zn (-2.08, -1.70, -2.14); Zn (-0.04, -2.24, 1.92); Zn (0.05, -0.65, -3.17); Zn (1.81, 1.48, 1.38); Zn (2.06, -0.92, -1.67); Zn (3.41, -0.32, 0.36); Zn (2.53, 1.50, -1.17); Zn (0.02, -0.03, -0.01); Zn (-2.40, 1.45, 1.87); Zn (-2.71, -0.07, -0.17); Zn (-2.27, -1.03, 2.25); Zn (0.14, -2.49, -1.23); Zn (2.02, -0.87, 2.38); Zn (2.05, -2.54, 0.43)

Heated to 2200 K, 1.5 ps at each temperature: Zn2 and 19 Zn